Calculated isomers of C12H16F3NO5S (gas phase, 298.15 K, machine-learned potential, ±0.3 kcal/mol):

isomer	ΔH relative to the lowest isomer listed (kcal/mol)
CC(=O)N[C@]1(C(=O)O[C@H]2CCS[C@H]2OC(F)(F)F)CCCO1	0.0
CC(=O)N[C@]1(C(=O)O[C@H]2CCS[C@@H]2OC(F)(F)F)CCCO1	0.0
CC(=O)N[C@]1(C(=O)O[C@@H]2CCS[C@@H]2OC(F)(F)F)CCCO1	0.3
CC(=O)N[C@]1(C(=O)O[C@@H]2CCS[C@H]2OC(F)(F)F)CCCO1	0.5